Computed electron affinities of radicals (isolated molecules, 298.15 K, from a machine-learned potential, ±0.5 kcal/mol):

radical,anion,electron affinity (kcal/mol)
CC(C)(C)COC(=O)[C](O)C1CC1,CC(C)(C)COC(=O)[C-](O)C1CC1,25.9
CC(C)(C)COC(=O)C([O])C1CC1,CC(C)(C)COC(=O)C([O-])C1CC1,60.4
CC(C)(C)COC(=O)[C](O)C=O,CC(C)(C)COC(=O)[C-](O)C=O,53.9
CC(C)(C)COC(=O)C([O])C=O,CC(C)(C)COC(=O)C([O-])C=O,66.6
CC(C)(C)COC(=O)[C](O)Cl,CC(C)(C)COC(=O)[C-](O)Cl,35.4
CC(C)(C)COC(=O)[C](O)S,CC(C)(C)COC(=O)[C-](O)S,35.4
CC(C)(C)COC(=O)C(O)[S],CC(C)(C)COC(=O)C(O)[S-],65.0
CC(C)(C)COC(=O)[C](O)c1ccccc1,CC(C)(C)COC(=O)[C-](O)c1ccccc1,37.5
CC(C)(C)COC(=O)C([O])c1ccccc1,CC(C)(C)COC(=O)C([O-])c1ccccc1,64.5